## Calculated conformers (isolated molecules, atoms numbered as in the SMILES, hydrogens last, from a machine-learned potential, ±0.004 eV)

### NC(=O)[C@H]1C[C@@H](N)C(=O)O1

conformer,shape,relative energy (eV)
1,H11-N1-C2-O3 175°; N1-C2-C4-C5 -112°; C5-C6-N7-H17 177°,0.000
2,H11-N1-C2-O3 2°; N1-C2-C4-C5 -112°; C5-C6-N7-H17 153°,0.004
3,H11-N1-C2-O3 10°; N1-C2-C4-C5 -116°; C5-C6-N7-H17 56°,0.048
4,H11-N1-C2-O3 -4°; N1-C2-C4-C5 -64°; C5-C6-N7-H17 172°; hydrogen bond N1-H···N7 2.09 Å,0.103

### NC(=O)[C@H]1C[C@H](N)OC1=O

conformer,shape,relative energy (eV)
1,H11-N1-C2-O3 -166°; N1-C2-C4-C5 -171°; C5-C6-N7-H17 -58°; hydrogen bond N1-H···O10 2.24 Å,0.000
2,H11-N1-C2-O3 -163°; N1-C2-C4-C5 -165°; C5-C6-N7-H17 -51°; hydrogen bond N1-H···O10 2.05 Å,0.036
3,H11-N1-C2-O3 -9°; N1-C2-C4-C5 -163°; C5-C6-N7-H17 62°; hydrogen bond N1-H···O10 2.06 Å,0.098
4,H11-N1-C2-O3 -165°; N1-C2-C4-C5 -170°; C5-C6-N7-H17 134°; hydrogen bond N1-H···O10 2.21 Å,0.150

### NC(=O)[C@H]1C[C@@H](N)OC1=O

conformer,shape,relative energy (eV)
1,H11-N1-C2-O3 -160°; N1-C2-C4-C5 179°; C5-C6-N7-H17 43°; hydrogen bond N7-H···O3 2.29 Å,0.000
2,H11-N1-C2-O3 -162°; N1-C2-C4-C5 -163°; C5-C6-N7-H17 179°; hydrogen bond N1-H···O10 2.04 Å,0.022
3,H11-N1-C2-O3 -9°; N1-C2-C4-C5 -172°; C5-C6-N7-H17 -138°; hydrogen bond N1-H···O10 2.25 Å,0.123

### NC(=O)[C@H]1C[C@H](O)C(=O)O1

conformer,shape,relative energy (eV)
1,H11-N1-C2-O3 6°; N1-C2-C4-C5 -124°; C5-C6-O7-H17 -150°,0.000
2,H11-N1-C2-O3 3°; N1-C2-C4-C5 -116°; C5-C6-O7-H17 -171°,0.049
3,H11-N1-C2-O3 -5°; N1-C2-C4-C5 110°; C5-C6-O7-H17 -153°,0.129